**Acidities (calculated, gas phase, 298.15 K, ±1.8 kJ/mol)**

O=CCBr:

| ion formed | atom | deprotonation enthalpy (kJ/mol) |
| --- | --- | --- |
| O=C[CH-]Br | C | 1476.9 |

O=CCC(=O)Br:

| ion formed | atom | deprotonation enthalpy (kJ/mol) |
| --- | --- | --- |
| O=C[CH-]C(=O)Br | C | 1332.9 |

O=CCC(=O)C(=O)O:

| ion formed | atom | deprotonation enthalpy (kJ/mol) |
| --- | --- | --- |
| O=C[CH-]C(=O)C(=O)O | C | 1326.3 |
| O=CCC(=O)C(=O)[O-] | O | 1373.2 |

O=CCC(=O)CF:

| ion formed | atom | deprotonation enthalpy (kJ/mol) |
| --- | --- | --- |
| O=C[CH-]C(=O)CF | C | 1389.8 |
| O=CCC(=O)[CH-]F | C | 1479.0 |

O=CCC(=O)CO:

| ion formed | atom | deprotonation enthalpy (kJ/mol) |
| --- | --- | --- |
| O=C[CH-]C(=O)CO | C | 1376.3 |
| O=CCC(=O)[CH-]O | C | 1466.5 |
| O=CCC(=O)C[O-] | O | 1501.9 |

O=CCC(=O)Cl:

| ion formed | atom | deprotonation enthalpy (kJ/mol) |
| --- | --- | --- |
| O=C[CH-]C(=O)Cl | C | 1346.7 |

O=CCC(=O)F:

| ion formed | atom | deprotonation enthalpy (kJ/mol) |
| --- | --- | --- |
| O=C[CH-]C(=O)F | C | 1370.6 |

O=CCC(=O)Oc1ccccc1:

| ion formed | atom | deprotonation enthalpy (kJ/mol) |
| --- | --- | --- |
| O=C[CH-]C(=O)Oc1ccccc1 | C | 1389.9 |